Geometry and vibrations, calculated (gas phase, Å, at the energy minimum):

C#Cc1cncc2c1CCCC2, C11H11N:

23
C#Cc1cncc2c1CCCC2 C11H11N
C -0.591 2.248 -0.605
H -0.851 0.716 -2.779
H -2.114 0.043 -1.771
H 0.609 -1.202 -2.324
C 0.624 0.966 1.438
H -0.214 -3.038 -0.783
H -1.567 -2.007 -0.349
C 1.850 -0.152 3.488
N -0.153 2.994 0.409
C -0.439 -1.272 -2.018
C 1.287 0.360 2.550
C -1.029 0.125 -1.879
C 0.340 -1.302 0.358
H -0.966 -1.822 -2.797
H 2.344 -0.595 4.317
H 0.148 -1.694 1.357
C -0.475 0.860 -0.683
H 1.396 -1.507 0.155
H 0.800 2.951 2.236
C 0.150 0.191 0.367
C 0.443 2.349 1.411
H -1.066 2.787 -1.418
C -0.526 -1.999 -0.683

Frequencies (harmonic, cm-1): 92, 97, 125, 173, 257, 306, 326, 372, 425, 432, 492, 513, 547, 574, 619, 624, 644, 661, 737, 810, 834, 881, 897, 913, 933, 975, 988, 1046, 1090, 1109, 1161, 1167, 1201, 1216, 1255, 1274, 1279, 1283, 1315, 1371, 1378, 1382, 1394, 1444, 1473, 1484, 1498, 1502, 1507, 1613, 1621, 2161, 3022, 3022, 3028, 3034, 3077, 3082, 3090, 3092, 3152, 3182, 3462
Zero-point energy: 5.189 eV
Entropy at 298.15 K (vibrations below 60 cm^-1 counted as 60): 407.1 J/(mol K)
Rotational constants (GHz): 1.405, 0.897, 0.560

CS(=O)(=O)c1ncccc1C(=O)O, C7H7NO4S:

20
CS(=O)(=O)c1ncccc1C(=O)O C7H7NO4S
S 0.369 -1.734 -0.354
H 2.518 -0.562 -0.279
H -0.562 -3.446 -1.520
C -0.169 -0.062 -0.015
C 2.090 0.726 1.100
C 0.662 0.876 0.612
C -1.940 1.371 -0.134
O 0.503 -2.427 0.888
O 2.932 -0.065 0.452
H -1.673 3.341 0.675
C 0.086 2.119 0.872
C -1.219 2.379 0.489
H -2.963 1.524 -0.448
H -1.831 -2.495 -0.682
O 1.520 -1.626 -1.225
H -1.095 -1.873 -2.193
O 2.449 1.381 2.043
C -0.935 -2.449 -1.289
H 0.687 2.858 1.381
N -1.428 0.163 -0.373

Frequencies (harmonic, cm-1): 42, 87, 99, 148, 200, 223, 238, 282, 295, 311, 362, 407, 412, 500, 530, 538, 570, 643, 711, 730, 770, 778, 804, 836, 845, 980, 980, 986, 1018, 1073, 1094, 1138, 1167, 1183, 1246, 1289, 1314, 1352, 1361, 1408, 1438, 1448, 1456, 1481, 1603, 1626, 1805, 3071, 3177, 3192, 3206, 3212, 3223, 3509
Zero-point energy: 3.868 eV
Entropy at 298.15 K (vibrations below 60 cm^-1 counted as 60): 442.4 J/(mol K)
Rotational constants (GHz): 0.969, 0.761, 0.476